**Electron affinities of radicals, calculated (gas phase, 298.15 K, ±0.6 kcal/mol)**

radical: anion; electron affinity (kcal/mol)
[CH2]C(=O)Oc1cnc(C(F)(F)F)nc1: [CH2-]C(=O)Oc1cnc(C(F)(F)F)nc1; 66.0
[C]#CCCc1cccc(C(C)(C)C)c1: [C-]#CCCc1cccc(C(C)(C)C)c1; 72.2
[C]#CCCC(=N)OC: [C-]#CCCC(=N)OC; 73.9